Calculated reaction thermochemistry (gas phase, 298.15 K, ±0.5 to 1 kcal/mol)

reaction: type; ΔH (kcal/mol)
- CC(=O)CC(O)C1CCC1 + chlorine, ClCl = CC(=O)CC(O)C1CC(Cl)C1 + hydrogen chloride, Cl: chlorination of a saturated carbon; -31.8
- CC(=O)CC(O)C1CCC1 + hydrogen, [H][H] = CCCCC(O)CC(C)=O: opening of the four-membered ring with hydrogen; -33.2
- CC(=O)CC(O)C1CCC1 + methylamine, CN = CN=C(C)CC(O)C1CCC1 + water, O: imine formation with methylamine; -1.2
- CC(=O)CC(O)C1CCC1 + chlorine, ClCl = O=C(CCl)CC(O)C1CCC1 + hydrogen chloride, Cl: chlorination of a saturated carbon; -24.1
- CC(=O)CC(O)C1CCC1 = CC(=O)C=CC1CCC1 + water, O: loss of water; 11.0
- CC(=O)CC(O)C1CCC1 + hydrogen, [H][H] = CCC(C)C(O)CC(C)=O: opening of the four-membered ring with hydrogen; -33.8
- CC(=O)CC(O)C1CCC1 + water, O = CC(O)(O)CC(O)C1CCC1: hydration of the carbonyl group; -5.0
- CC(=O)CC(O)C1CCC1 = CC(=O)CC(=O)C1CCC1 + hydrogen, [H][H]: loss of hydrogen from the alcohol; 17.4
- CC(=O)CC(O)C=O + water, O = CC(=O)CC(O)C(O)O: hydration of the carbonyl group; -9.3
- CC(=O)CC(O)C=O = CC(=O)CC(=O)C=O + hydrogen, [H][H]: loss of hydrogen from the alcohol; 21.5
- CC(=O)CC(O)C=O + hydrogen cyanide, C#N = CC(O)(C#N)CC(O)C=O: addition of hydrogen cyanide to the carbonyl group; -12.0
- CC(=O)CC(O)C=O + methanol, CO = COC(C)(O)CC(O)C=O: addition of methanol to the carbonyl group; -11.9
- CC(=O)CC(O)C=O + hydrogen, [H][H] = CC(O)CC(O)C=O: hydrogenation of the C=O bond; -13.3
- CC(=O)CC(O)C=O + methylamine, CN = CN=CC(O)CC(C)=O + water, O: imine formation with methylamine; -6.1
- CC(=O)CC(O)C=O = CC(=O)C=CC=O + water, O: loss of water; 10.2
- CC(=O)CC(O)C=O + methanol, CO = COC(O)C(O)CC(C)=O: addition of methanol to the carbonyl group; -14.1
- CC(=O)CC(O)CC(=O)CCc1ccccc1 + water, O = CC(O)(O)CC(O)CC(=O)CCc1ccccc1: hydration of the carbonyl group; -5.4
- CC(=O)CC(O)CC(=O)CCc1ccccc1 + chlorine, ClCl = O=C(CCl)CC(O)CC(=O)CCc1ccccc1 + hydrogen chloride, Cl: chlorination of a saturated carbon; -22.2
- CC(=O)CC(O)CC(=O)CCc1ccccc1 + chlorine, ClCl = CC(=O)CC(O)CC(=O)C(Cl)Cc1ccccc1 + hydrogen chloride, Cl: chlorination of a saturated carbon; -25.0
- CC(=O)CC(O)CC(=O)CCc1ccccc1 + hydroxylamine, NO = CC(=O)CC(O)CC(CCc1ccccc1)=NO + water, O: oxime formation; -8.5
- CC(=O)CC(O)CC(=O)CCc1ccccc1 + methanol, CO = COC(C)(O)CC(O)CC(=O)CCc1ccccc1: addition of methanol to the carbonyl group; -5.7
- CC(=O)CC(O)CC(=O)CCc1ccccc1 + methanol, CO = COC(O)(CCc1ccccc1)CC(O)CC(C)=O: addition of methanol to the carbonyl group; -4.8
- CC(=O)CC(O)CC(=O)CCc1ccccc1 + nitric acid, O[N+](=O)[O-] = CC(=O)CC(O)CC(=O)CCc1ccc([N+](=O)[O-])cc1 + water, O: nitration of the aromatic ring with nitric acid; -28.9
- CC(=O)CC(O)CC(=O)CCc1ccccc1 + water, O = CC(=O)CC(O)CC(O)(O)CCc1ccccc1: hydration of the carbonyl group; -3.7
- CC(=O)CC(O)F + hydroxylamine, NO = CC(CC(O)F)=NO + water, O: oxime formation; -10.5
- CC(=O)CC(O)F + water, O = CC(O)(O)CC(O)F: hydration of the carbonyl group; -7.2
- CC(=O)CC(O)F + methylamine, CN = CN=C(C)CC(O)F + water, O: imine formation with methylamine; -1.8
- CC(=O)CC(O)F + methanol, CO = COC(C)(O)CC(O)F: addition of methanol to the carbonyl group; -10.8
- CC(=O)CC(O)F + methane, C = ethane, CC + O=CCC(O)F: exchange of groups with methane; 11.2
- CC(=O)CC(O)F + chlorine, ClCl = CC(=O)C(Cl)C(O)F + hydrogen chloride, Cl: chlorination of a saturated carbon; -25.7
- CC(=O)CC(O)F = CC(=O)C=CF + water, O: loss of water; 20.2
- CC(=O)CC(O)F + hydrogen cyanide, C#N = CC(O)(C#N)CC(O)F: addition of hydrogen cyanide to the carbonyl group; -10.5
- CC(=O)CC(O)NC(C)=O + hydroxylamine, NO = CC(=O)NC(O)CC(C)=NO + water, O: oxime formation; -10.3
- CC(=O)CC(O)NC(C)=O + chlorine, ClCl = CC(=O)CC(O)(Cl)NC(C)=O + hydrogen chloride, Cl: chlorination of a saturated carbon; -33.3
- CC(=O)CC(O)NC(C)=O + methane, C = ethane, CC + CC(=O)CC(O)NC=O: exchange of groups with methane; 9.6
- CC(=O)CC(O)NC(C)=O + water, O = CC(=O)CC(N)O + acetic acid, CC(=O)O: hydrolysis of the C(=O)-N bond; 5.4
- CC(=O)CC(O)NC(C)=O + water, O = CC(=O)NC(O)CC(C)(O)O: hydration of the carbonyl group; -5.7
- CC(=O)CC(O)NC(C)=O = CC(=O)C=CNC(C)=O + water, O: loss of water; 6.9
- CC(=O)CC(O)NC(C)=O + hydrogen, [H][H] = CC(=O)NC(O)CC(C)O: hydrogenation of the C=O bond; -13.7
- CC(=O)CC(O)NC(C)=O + methane, C = ethane, CC + CC(=O)NC(O)CC=O: exchange of groups with methane; 11.8
- CC(=O)CC(O)O + hydroxylamine, NO = CC(CC(O)O)=NO + water, O: oxime formation; -10.2
- CC(=O)CC(O)O + chlorine, ClCl = CC(=O)C(Cl)C(O)O + hydrogen chloride, Cl: chlorination of a saturated carbon; -26.4
- CC(=O)CC(O)O + hydrogen, [H][H] = CC(O)CC(O)O: hydrogenation of the C=O bond; -14.1
- CC(=O)CC(O)O + methanol, CO = COC(C)(O)CC(O)O: addition of methanol to the carbonyl group; -9.0
- CC(=O)CC(O)O + methane, C = acetaldehyde, CC=O + CCC(O)O: exchange of groups with methane; 11.1
- CC(=O)CC(O)O + water, O = CC(O)(O)CC(O)O: hydration of the carbonyl group; -8.0
- CC(=O)CC(O)O + methane, C = ethane, CC + O=CCC(O)O: exchange of groups with methane; 11.2